## Electron affinities of radicals (calculated, isolated molecules, 298.15 K, machine-learned potential, ±2 kJ/mol)

radical,anion,electron affinity (kJ/mol)
[CH2]C(=O)NCOC(=O)OCCC,[CH2-]C(=O)NCOC(=O)OCCC,182
CCCOC(=O)OC[N]C(C)=O,CCCOC(=O)OC[N-]C(C)=O,306